Calculated reaction energies (isolated molecules, 298.15 K, ±3 kJ/mol)

{"reaction": "COC(=O)C=CCOC(C)=O + water (O) -> COC(=O)CC(O)COC(C)=O", "type": "addition of water to the C=C bond", "heat_of_reaction_kj_per_mol": -50.7, "gibbs_energy_of_reaction_kj_per_mol": 4.1}
{"reaction": "COC(=O)C=CCOC(C)=O + bromine (BrBr) -> COC(=O)C(Br)C(Br)COC(C)=O", "type": "addition of bromine to the C=C bond", "heat_of_reaction_kj_per_mol": -96.5, "gibbs_energy_of_reaction_kj_per_mol": -45.3}